Calculated reaction enthalpies from bond strengths (isolated molecules, 298.15 K, bond dissociation enthalpies in kcal/mol, ±0.5 kcal/mol)

C=CC1CCSCC1 + [H][H] (hydrogen) → C=C (ethylene) + C1CCSCC1
Broken: C-C in C=CC1CCSCC1 99.8, H-H in [H][H] (hydrogen) 104.1
Formed: C-H in C=C (ethylene) 110.5, C-H in C1CCSCC1 99.1
ΔH = 203.9 - 209.6 = -5.7 kcal/mol